Calculated conformers (isolated molecules, atoms numbered as in the SMILES, hydrogens last, machine-learned potential, ±0.004 eV)

**O=C(O)C/C=C/C=C\OC(F)(F)F**

| conformer | shape | relative energy (eV) |
| --- | --- | --- |
| 1 | O1-C2-O3-H14 0°; O1-C2-C4-C5 11°; C2-C4-C5-C6 128°; C5-C6-C7-C8 180°; C7-C8-O9-C10 -176° | 0.000 |
| 2 | O1-C2-O3-H14 1°; O1-C2-C4-C5 -124°; C2-C4-C5-C6 118°; C5-C6-C7-C8 -179°; C7-C8-O9-C10 -173° | 0.020 |
| 3 | O1-C2-O3-H14 1°; O1-C2-C4-C5 30°; C2-C4-C5-C6 3°; C5-C6-C7-C8 -179°; C7-C8-O9-C10 -173° | 0.084 |
| 4 | O1-C2-O3-H14 0°; O1-C2-C4-C5 -11°; C2-C4-C5-C6 -127°; C5-C6-C7-C8 8°; C7-C8-O9-C10 173° | 0.122 |
| 5 | O1-C2-O3-H14 -178°; O1-C2-C4-C5 146°; C2-C4-C5-C6 109°; C5-C6-C7-C8 -179°; C7-C8-O9-C10 173° | 0.168 |

**O=C(O)C/C=C\C=C/OC(F)(F)F**

| conformer | shape | relative energy (eV) |
| --- | --- | --- |
| 1 | O1-C2-O3-H14 -1°; O1-C2-C4-C5 103°; C2-C4-C5-C6 -80°; C5-C6-C7-C8 -177°; C7-C8-O9-C10 179° | 0.000 |
| 2 | O1-C2-O3-H14 2°; O1-C2-C4-C5 -102°; C2-C4-C5-C6 79°; C5-C6-C7-C8 177°; C7-C8-O9-C10 167° | 0.001 |
| 3 | O1-C2-O3-H14 0°; O1-C2-C4-C5 9°; C2-C4-C5-C6 148°; C5-C6-C7-C8 179°; C7-C8-O9-C10 169° | 0.002 |
| 4 | O1-C2-O3-H14 1°; O1-C2-C4-C5 -20°; C2-C4-C5-C6 -112°; C5-C6-C7-C8 50°; C7-C8-O9-C10 171° | 0.076 |
| 5 | O1-C2-O3-H14 0°; O1-C2-C4-C5 -6°; C2-C4-C5-C6 -145°; C5-C6-C7-C8 -48°; C7-C8-O9-C10 170° | 0.079 |

**O=C(O)C/C=C\C=C\OC(F)(F)F**

| conformer | shape | relative energy (eV) |
| --- | --- | --- |
| 1 | O1-C2-O3-H14 0°; O1-C2-C4-C5 -10°; C2-C4-C5-C6 -147°; C5-C6-C7-C8 -180°; C7-C8-O9-C10 177° | 0.000 |
| 2 | O1-C2-O3-H14 1°; O1-C2-C4-C5 -109°; C2-C4-C5-C6 97°; C5-C6-C7-C8 178°; C7-C8-O9-C10 -176° | 0.015 |
| 3 | O1-C2-O3-H14 -1°; O1-C2-C4-C5 118°; C2-C4-C5-C6 -109°; C5-C6-C7-C8 -179°; C7-C8-O9-C10 176° | 0.017 |
| 4 | O1-C2-O3-H14 1°; O1-C2-C4-C5 -114°; C2-C4-C5-C6 103°; C5-C6-C7-C8 179°; C7-C8-O9-C10 -171° | 0.017 |
| 5 | O1-C2-O3-H14 0°; O1-C2-C4-C5 8°; C2-C4-C5-C6 151°; C5-C6-C7-C8 179°; C7-C8-O9-C10 -1° | 0.050 |

**CC(=O)O[C@@H](CCF)[S@@](C)=O**

| conformer | shape | relative energy (eV) |
| --- | --- | --- |
| 1 | C1-C2-O4-C5 180°; C2-O4-C5-C6 165°; O4-C5-C6-C7 -63°; C5-C6-C7-F8 -60°; O4-C5-S9-C10 148° | 0.000 |
| 2 | C1-C2-O4-C5 -176°; C2-O4-C5-C6 136°; O4-C5-C6-C7 -64°; C5-C6-C7-F8 -60°; O4-C5-S9-C10 77° | 0.056 |
| 3 | C1-C2-O4-C5 179°; C2-O4-C5-C6 166°; O4-C5-C6-C7 -65°; C5-C6-C7-F8 -177°; O4-C5-S9-C10 143° | 0.076 |
| 4 | C1-C2-O4-C5 164°; C2-O4-C5-C6 136°; O4-C5-C6-C7 -76°; C5-C6-C7-F8 178°; O4-C5-S9-C10 -64° | 0.090 |
| 5 | C1-C2-O4-C5 179°; C2-O4-C5-C6 92°; O4-C5-C6-C7 -179°; C5-C6-C7-F8 54°; O4-C5-S9-C10 144° | 0.109 |

**CC(=O)O[C@@H](CCF)[S@](C)=O**

| conformer | shape | relative energy (eV) |
| --- | --- | --- |
| 1 | C1-C2-O4-C5 -177°; C2-O4-C5-C6 139°; O4-C5-C6-C7 -62°; C5-C6-C7-F8 -61°; O4-C5-S9-C10 50° | 0.000 |
| 2 | C1-C2-O4-C5 -177°; C2-O4-C5-C6 138°; O4-C5-C6-C7 -176°; C5-C6-C7-F8 59°; O4-C5-S9-C10 46° | 0.023 |
| 3 | C1-C2-O4-C5 180°; C2-O4-C5-C6 95°; O4-C5-C6-C7 -180°; C5-C6-C7-F8 58°; O4-C5-S9-C10 48° | 0.073 |
| 4 | C1-C2-O4-C5 -172°; C2-O4-C5-C6 78°; O4-C5-C6-C7 37°; C5-C6-C7-F8 -79°; O4-C5-S9-C10 48° | 0.079 |

**CO[C@@H]1CCC[C@@H](Sc2cn(C#C[N+](=O)[O-])cn2)C1**

| conformer | shape | relative energy (eV) |
| --- | --- | --- |
| 1 | C1-O2-C3-C4 -69°; C6-C7-S8-C9 -65°; C7-S8-C9-C10 140°; O2 on C3 axial; S8 on C7 equatorial | 0.000 |
| 2 | C1-O2-C3-C4 -159°; C6-C7-S8-C9 -177°; C7-S8-C9-C10 105°; O2 on C3 equatorial; S8 on C7 axial | 0.058 |
| 3 | C1-O2-C3-C4 -72°; C6-C7-S8-C9 -70°; C7-S8-C9-C10 -110°; O2 on C3 equatorial; S8 on C7 axial | 0.069 |
| 4 | C1-O2-C3-C4 -160°; C6-C7-S8-C9 -88°; C7-S8-C9-C10 -140°; O2 on C3 equatorial; S8 on C7 axial | 0.075 |
| 5 | C1-O2-C3-C4 -162°; C6-C7-S8-C9 93°; C7-S8-C9-C10 98°; O2 on C3 equatorial; S8 on C7 axial | 0.163 |